# Effects of one substituent, calculated (gas phase, 298.15 K, ±0.03 eV)

## Bond dissociation enthalpy

substituent: molecule; product; bond dissociation enthalpy (eV)
aminomethyl: COc1cccc(NC(=O)CCN)c1; COc1[c]c(NC(=O)CCN)ccc1 + [H]; 4.837
tert-butyl: COc1cccc(NC(=O)CC(C)(C)C)c1; COc1[c]c(NC(=O)CC(C)(C)C)ccc1 + [H]; 4.878
ethyl: CCCC(=O)Nc1cccc(OC)c1; CCCC(=O)Nc1[c]c(OC)ccc1 + [H]; 4.883
cyclopropyl: COc1cccc(NC(=O)CC2CC2)c1; COc1[c]c(NC(=O)CC2CC2)ccc1 + [H]; 4.884
H: COc1cccc(NC(C)=O)c1; COc1[c]c(NC(C)=O)ccc1 + [H]; 4.885
methyl: CCC(=O)Nc1cccc(OC)c1; CCC(=O)Nc1[c]c(OC)ccc1 + [H]; 4.885
methoxycarbonyl: COC(=O)CC(=O)Nc1cccc(OC)c1; COC(=O)CC(=O)Nc1[c]c(OC)ccc1 + [H]; 4.885
acetamido: COc1cccc(NC(=O)CNC(C)=O)c1; COc1[c]c(NC(=O)CNC(C)=O)ccc1 + [H]; 4.886
carbamoyl: COc1cccc(NC(=O)CC(N)=O)c1; COc1[c]c(NC(=O)CC(N)=O)ccc1 + [H]; 4.887
vinyl: C=CCC(=O)Nc1cccc(OC)c1; C=CCC(=O)Nc1[c]c(OC)ccc1 + [H]; 4.887
hydroxymethyl: COc1cccc(NC(=O)CCO)c1; COc1[c]c(NC(=O)CCO)ccc1 + [H]; 4.888
acetoxy: COc1cccc(NC(=O)COC(C)=O)c1; COc1[c]c(NC(=O)COC(C)=O)ccc1 + [H]; 4.890
trifluoromethyl: COc1cccc(NC(=O)CC(F)(F)F)c1; COc1[c]c(NC(=O)CC(F)(F)F)ccc1 + [H]; 4.891
ethynyl: C#CCC(=O)Nc1cccc(OC)c1; C#CCC(=O)Nc1[c]c(OC)ccc1 + [H]; 4.892
mercapto: COc1cccc(NC(=O)CS)c1; COc1[c]c(NC(=O)CS)ccc1 + [H]; 4.892
methylthio: COc1cccc(NC(=O)CSC)c1; COc1[c]c(NC(=O)CSC)ccc1 + [H]; 4.892
methylsulfonyl: COc1cccc(NC(=O)CS(C)(=O)=O)c1; COc1[c]c(NC(=O)CS(C)(=O)=O)ccc1 + [H]; 4.893
methoxy: COCC(=O)Nc1cccc(OC)c1; COCC(=O)Nc1[c]c(OC)ccc1 + [H]; 4.895
dimethylamino: COc1cccc(NC(=O)CN(C)C)c1; COc1[c]c(NC(=O)CN(C)C)ccc1 + [H]; 4.896
fluoro: COc1cccc(NC(=O)CF)c1; COc1[c]c(NC(=O)CF)ccc1 + [H]; 4.901

substituent: molecule; product; bond dissociation enthalpy (eV)
acetamido: COC(=O)COC(=O)C(N)NC(C)=O; [CH2]C(=O)OC + CC(=O)NC(N)C([O])=O; 3.630
phenyl: COC(=O)COC(=O)C(N)c1ccccc1; [CH2]C(=O)OC + NC(C([O])=O)c1ccccc1; 3.635
carboxy: COC(=O)COC(=O)C(N)C(=O)O; [CH2]C(=O)OC + NC(C([O])=O)C(=O)O; 3.641
acetoxy: COC(=O)COC(=O)C(N)OC(C)=O; [CH2]C(=O)OC + CC(=O)OC(N)C([O])=O; 3.653
methoxy: COC(=O)COC(=O)C(N)OC; [CH2]C(=O)OC + COC(N)C([O])=O; 3.675
carbamoyl: COC(=O)COC(=O)C(N)C(N)=O; [CH2]C(=O)OC + NC(=O)C(N)C([O])=O; 3.678
trifluoromethyl: COC(=O)COC(=O)C(N)C(F)(F)F; [CH2]C(=O)OC + NC(C([O])=O)C(F)(F)F; 3.682
fluoro: COC(=O)COC(=O)C(N)F; [CH2]C(=O)OC + NC(F)C([O])=O; 3.702
chloro: COC(=O)COC(=O)C(N)Cl; [CH2]C(=O)OC + NC(Cl)C([O])=O; 3.729
methylsulfonyl: COC(=O)COC(=O)C(N)S(C)(=O)=O; [CH2]C(=O)OC + CS(=O)(=O)C(N)C([O])=O; 3.736
bromo: COC(=O)COC(=O)C(N)Br; [CH2]C(=O)OC + NC(Br)C([O])=O; 3.736
nitro: COC(=O)COC(=O)C(N)[N+](=O)[O-]; [CH2]C(=O)OC + NC(C([O])=O)[N+](=O)[O-]; 3.738

## Esterification with methanol with CO

substituent: molecule; product; reaction enthalpy (eV)
trifluoromethyl: O=C(O)C(Cl)CC(F)(F)F; COC(=O)C(Cl)CC(F)(F)F + O; -0.279
cyanomethyl: N#CCCC(Cl)C(=O)O; COC(=O)C(Cl)CCC#N + O; -0.250
trimethylsilyl: C[Si](C)(C)CC(Cl)C(=O)O; COC(=O)C(Cl)C[Si](C)(C)C + O; -0.249
formyl: O=CCC(Cl)C(=O)O; COC(=O)C(Cl)CC=O + O; -0.247
carbamoyl: NC(=O)CC(Cl)C(=O)O; COC(=O)C(Cl)CC(N)=O + O; -0.245
H: CC(Cl)C(=O)O; COC(=O)C(C)Cl + O; -0.236
dimethylamino: CN(C)CC(Cl)C(=O)O; COC(=O)C(Cl)CN(C)C + O; -0.197
dihydroxyboryl: O=C(O)C(Cl)CB(O)O; COC(=O)C(Cl)CB(O)O + O; -0.171